Bond dissociation enthalpy by substituent, calculated (gas phase, 298.15 K, machine-learned potential, ±0.02 eV)

substituent,molecule,product,bond dissociation enthalpy (eV)
sulfooxy,NCCCCCOS(=O)(=O)O,NCCC[CH]COS(=O)(=O)O + [H],4.113
hydroxymethyl,NCCCCCCO,NCCC[CH]CCO + [H],4.192
hydroxy,NCCCCCO,NCCC[CH]CO + [H],4.207
methylthio,CSCCCCCN,CSC[CH]CCCN + [H],4.217
tert-butyl,CC(C)(C)CCCCCN,CC(C)(C)C[CH]CCCN + [H],4.260
dimethylamino,CN(C)CCCCCN,CN(C)C[CH]CCCN + [H],4.265
cyclopropyl,NCCCCCC1CC1,NCCC[CH]CC1CC1 + [H],4.293
acetoxy,CC(=O)OCCCCCN,CC(=O)OC[CH]CCCN + [H],4.294

substituent,molecule,product,bond dissociation enthalpy (eV)
methoxymethyl,COCCC(=O)C(O)CCO,COCC[C]=O + O[CH]CCO,3.483
H,CC(=O)C(O)CCO,C[C]=O + O[CH]CCO,3.494
chloromethyl,O=C(CCCl)C(O)CCO,O=[C]CCCl + O[CH]CCO,3.500
4-aminophenyl,Nc1ccc(CC(=O)C(O)CCO)cc1,Nc1ccc(C[C]=O)cc1 + O[CH]CCO,3.535
formyl,O=CCC(=O)C(O)CCO,O=[C]CC=O + O[CH]CCO,3.568
nitro,O=C(C[N+](=O)[O-])C(O)CCO,O=[C]C[N+](=O)[O-] + O[CH]CCO,3.579

substituent,molecule,product,bond dissociation enthalpy (eV)
methyl,CCOCc1ccc(C(F)(F)F)cc1,CCO[CH]c1ccc(C(F)(F)F)cc1 + [H],3.565
H,COCc1ccc(C(F)(F)F)cc1,CO[CH]c1ccc(C(F)(F)F)cc1 + [H],3.574
tert-butyl,CC(C)(C)COCc1ccc(C(F)(F)F)cc1,CC(C)(C)CO[CH]c1ccc(C(F)(F)F)cc1 + [H],3.575
dihydroxyboryl,OB(O)COCc1ccc(C(F)(F)F)cc1,OB(O)CO[CH]c1ccc(C(F)(F)F)cc1 + [H],3.601
trifluoromethyl,FC(F)(F)COCc1ccc(C(F)(F)F)cc1,FC(F)(F)CO[CH]c1ccc(C(F)(F)F)cc1 + [H],3.639
cyanomethyl,N#CCCOCc1ccc(C(F)(F)F)cc1,N#CCCO[CH]c1ccc(C(F)(F)F)cc1 + [H],3.666
trifluoromethoxy,FC(F)(F)OCOCc1ccc(C(F)(F)F)cc1,FC(F)(F)OCO[CH]c1ccc(C(F)(F)F)cc1 + [H],3.667